## Reaction enthalpies from bond strengths, calculated (isolated molecules, 298.15 K, bond dissociation enthalpies in kJ/mol, machine-learned potential, ±1.8 kJ/mol)

OCP + chloromethane (CCl) -> methane (C) + OCPCl: ΔH -95 kJ/mol
  broken: H-P in OCP 344, C-Cl in chloromethane (CCl) 350
  formed: H-C in methane (C) 438, P-Cl in OCPCl 351

OCPCCF + water (O) -> OCF + CPCO: ΔH 22 kJ/mol
  broken: C-C in OCPCCF 364, O-H in water (O) 496
  formed: C-O in OCF 432, C-H in CPCO 406